Enthalpies of isomers (calculated, gas phase, 298.15 K, from a machine-learned potential, ±0.012 eV)

C12H14BN3O7S

{"isomer": "Cc1c(CNS(=O)(=O)c2ccno2)ccc(O)c1/C(=N\\O)B(O)O", "relative_enthalpy_ev": 0.000}
{"isomer": "Cc1c(CNS(=O)(=O)c2ccno2)ccc(O)c1/C(=N/O)B(O)O", "relative_enthalpy_ev": 0.211}

C14H13NO3

{"isomer": "C#CC[C@@H]1CC[C@@H](c2ccc([N+](=O)[O-])cc2)C1=O", "relative_enthalpy_ev": 0.000}
{"isomer": "C#CC[C@@H]1CC[C@H](c2ccc([N+](=O)[O-])cc2)C1=O", "relative_enthalpy_ev": 0.013}

C13H23ClN4O

{"isomer": "CNC(C)(C)n1ccc([C@@H](C)[C@H]2NCC[C@H](Cl)O2)n1", "relative_enthalpy_ev": 0.000}
{"isomer": "CNC(C)(C)n1ccc([C@@H](C)[C@@H]2NCC[C@@H](Cl)O2)n1", "relative_enthalpy_ev": 0.038}
{"isomer": "CNC(C)(C)n1ccc([C@@H](C)[C@H]2NCC[C@@H](Cl)O2)n1", "relative_enthalpy_ev": 0.112}
{"isomer": "CNC(C)(C)n1ccc([C@@H](C)[C@@H]2NCC[C@H](Cl)O2)n1", "relative_enthalpy_ev": 0.213}

C9H13N3OS

{"isomer": "ON[C@@H]1c2scnc2C[C@@H]2NCC[C@H]21", "relative_enthalpy_ev": 0.000}
{"isomer": "ON[C@@H]1c2scnc2C[C@H]2NCC[C@@H]12", "relative_enthalpy_ev": 0.023}
{"isomer": "ON[C@@H]1c2scnc2C[C@@H]2NCC[C@@H]21", "relative_enthalpy_ev": 0.030}
{"isomer": "ON[C@@H]1c2scnc2C[C@H]2NCC[C@H]12", "relative_enthalpy_ev": 0.054}

C11H17ClFNO2

{"isomer": "CC(=O)[C@@H]1C[C@@](O)(F)[C@@H]2NCC[C@@H](Cl)C[C@H]21", "relative_enthalpy_ev": 0.000}
{"isomer": "CC(=O)[C@@H]1C[C@@](O)(F)[C@@H]2NCC[C@@H](Cl)C[C@@H]21", "relative_enthalpy_ev": 0.003}
{"isomer": "CC(=O)[C@@H]1C[C@@](O)(F)[C@H]2NCC[C@@H](Cl)C[C@@H]12", "relative_enthalpy_ev": 0.016}
{"isomer": "CC(=O)[C@@H]1C[C@@](O)(F)[C@@H]2NCC[C@H](Cl)C[C@@H]21", "relative_enthalpy_ev": 0.033}

C5H11NO

{"isomer": "CO[C@@H]1CCCN1", "relative_enthalpy_ev": 0.000}
{"isomer": "CC/C=N/COC", "relative_enthalpy_ev": 0.427}
{"isomer": "CCO[C@@H]1CCN1", "relative_enthalpy_ev": 0.685}
{"isomer": "CC[C@@H]1N[C@@H]1OC", "relative_enthalpy_ev": 0.887}

C12H23F2N3O

{"isomer": "CN[C@@]1(C(C)=O)NC[C@@H](C)C[C@]1(C(F)F)N(C)C", "relative_enthalpy_ev": 0.000}
{"isomer": "CN[C@@]1(C(C)=O)NC[C@@H](C)C[C@@]1(C(F)F)N(C)C", "relative_enthalpy_ev": 0.125}
{"isomer": "CN[C@@]1(C(C)=O)NC[C@H](C)C[C@]1(C(F)F)N(C)C", "relative_enthalpy_ev": 0.212}
{"isomer": "CN[C@@]1(C(C)=O)NC[C@H](C)C[C@@]1(C(F)F)N(C)C", "relative_enthalpy_ev": 0.268}

C6H8N6O5S

{"isomer": "CC(=O)S/C(=N\\OCCO)n1nnnc1[N+](=O)[O-]", "relative_enthalpy_ev": 0.000}
{"isomer": "CC(=O)S/C(=N/OCCO)n1nnnc1[N+](=O)[O-]", "relative_enthalpy_ev": 0.004}